**Computed bonds broken and formed (gas phase, 298.15 K, bond dissociation enthalpies in kcal/mol, machine-learned potential, ±0.6 kcal/mol)**

COC(=O)COc1cccc(O)c1 + N -> Nc1cccc(O)c1 + COC(=O)CO; broken C-O in COC(=O)COc1cccc(O)c1 102.6, N-H in N 107.2; formed C-N in Nc1cccc(O)c1 104.4, O-H in COC(=O)CO 109.8; ΔH 209.8 - 214.2 = -4.4 kcal/mol

COC(=O)COc1cccc(OC(C)=O)c1 + N -> CC(=O)Oc1cccc(N)c1 + COC(=O)CO; broken C-O in COC(=O)COc1cccc(OC(C)=O)c1 102.5, N-H in N 107.2; formed C-N in CC(=O)Oc1cccc(N)c1 104.5, O-H in COC(=O)CO 109.8; ΔH 209.7 - 214.3 = -4.6 kcal/mol